Computed bond dissociation enthalpy by substituent (isolated molecules, 298.15 K, machine-learned potential, ±3 kJ/mol):

substituent: molecule, product, bond dissociation enthalpy (kJ/mol)
H: CC(C)CNS(=O)(=O)c1ccccc1, CC(C)C[N]S(=O)(=O)c1ccccc1 + [H], 419.8
fluoro: CC(C)CNS(=O)(=O)c1cccc(F)c1, CC(C)C[N]S(=O)(=O)c1cccc(F)c1 + [H], 420.8
chloro: CC(C)CNS(=O)(=O)c1cccc(Cl)c1, CC(C)C[N]S(=O)(=O)c1cccc(Cl)c1 + [H], 421.3
cyano: CC(C)CNS(=O)(=O)c1cccc(C#N)c1, CC(C)C[N]S(=O)(=O)c1cccc(C#N)c1 + [H], 421.6
bromo: CC(C)CNS(=O)(=O)c1cccc(Br)c1, CC(C)C[N]S(=O)(=O)c1cccc(Br)c1 + [H], 422.5
cyclopropyl: CC(C)CNS(=O)(=O)c1cccc(C2CC2)c1, CC(C)C[N]S(=O)(=O)c1cccc(C2CC2)c1 + [H], 424.4
aminomethyl: CC(C)CNS(=O)(=O)c1cccc(CN)c1, CC(C)C[N]S(=O)(=O)c1cccc(CN)c1 + [H], 427.3
methoxy: COc1cccc(S(=O)(=O)NCC(C)C)c1, COc1cccc(S(=O)(=O)[N]CC(C)C)c1 + [H], 427.3
tert-butyl: CC(C)CNS(=O)(=O)c1cccc(C(C)(C)C)c1, CC(C)C[N]S(=O)(=O)c1cccc(C(C)(C)C)c1 + [H], 427.8
mercapto: CC(C)CNS(=O)(=O)c1cccc(S)c1, CC(C)C[N]S(=O)(=O)c1cccc(S)c1 + [H], 428.5
acetyl: CC(=O)c1cccc(S(=O)(=O)NCC(C)C)c1, CC(=O)c1cccc(S(=O)(=O)[N]CC(C)C)c1 + [H], 429.1
trifluoromethyl: CC(C)CNS(=O)(=O)c1cccc(C(F)(F)F)c1, CC(C)C[N]S(=O)(=O)c1cccc(C(F)(F)F)c1 + [H], 433.3

tert-butyl: CC(C)(C)c1ccc2ccc(S(C)(=O)=O)cc2n1, CC(C)(C)c1[c]cc2ccc(S(C)(=O)=O)cc2n1 + [H], 467.7
vinyl: C=Cc1ccc2ccc(S(C)(=O)=O)cc2n1, C=Cc1[c]cc2ccc(S(C)(=O)=O)cc2n1 + [H], 469.4
methyl: Cc1ccc2ccc(S(C)(=O)=O)cc2n1, Cc1[c]cc2ccc(S(C)(=O)=O)cc2n1 + [H], 472.1
H: CS(=O)(=O)c1ccc2cccnc2c1, CS(=O)(=O)c1ccc2c[c]cnc2c1 + [H], 475.1
mercapto: CS(=O)(=O)c1ccc2ccc(S)nc2c1, CS(=O)(=O)c1ccc2c[c]c(S)nc2c1 + [H], 475.9
acetoxy: CC(=O)Oc1ccc2ccc(S(C)(=O)=O)cc2n1, CC(=O)Oc1[c]cc2ccc(S(C)(=O)=O)cc2n1 + [H], 478.0
bromo: CS(=O)(=O)c1ccc2ccc(Br)nc2c1, CS(=O)(=O)c1ccc2c[c]c(Br)nc2c1 + [H], 479.5
methoxy: COc1ccc2ccc(S(C)(=O)=O)cc2n1, COc1[c]cc2ccc(S(C)(=O)=O)cc2n1 + [H], 480.0
hydroxy: CS(=O)(=O)c1ccc2ccc(O)nc2c1, CS(=O)(=O)c1ccc2c[c]c(O)nc2c1 + [H], 480.9
methoxycarbonyl: COC(=O)c1ccc2ccc(S(C)(=O)=O)cc2n1, COC(=O)c1[c]cc2ccc(S(C)(=O)=O)cc2n1 + [H], 482.1
acetyl: CC(=O)c1ccc2ccc(S(C)(=O)=O)cc2n1, CC(=O)c1[c]cc2ccc(S(C)(=O)=O)cc2n1 + [H], 482.6
methylsulfonyl: CS(=O)(=O)c1ccc2ccc(S(C)(=O)=O)nc2c1, CS(=O)(=O)c1ccc2c[c]c(S(C)(=O)=O)nc2c1 + [H], 485.5

dimethylamino: CN(C)c1cccc2cc(C=O)[nH]c12, CN(C)c1cccc2[c]c(C=O)[nH]c12 + [H], 502.2
mercapto: O=Cc1cc2cccc(S)c2[nH]1, O=Cc1[c]c2cccc(S)c2[nH]1 + [H], 502.3
H: O=Cc1cc2ccccc2[nH]1, O=Cc1[c]c2ccccc2[nH]1 + [H], 502.6
tert-butyl: CC(C)(C)c1cccc2cc(C=O)[nH]c12, CC(C)(C)c1cccc2[c]c(C=O)[nH]c12 + [H], 502.7
methoxy: COc1cccc2cc(C=O)[nH]c12, COc1cccc2[c]c(C=O)[nH]c12 + [H], 502.9
acetamido: CC(=O)Nc1cccc2cc(C=O)[nH]c12, CC(=O)Nc1cccc2[c]c(C=O)[nH]c12 + [H], 502.9
acetoxy: CC(=O)Oc1cccc2cc(C=O)[nH]c12, CC(=O)Oc1cccc2[c]c(C=O)[nH]c12 + [H], 503.4
acetyl: CC(=O)c1cccc2cc(C=O)[nH]c12, CC(=O)c1cccc2[c]c(C=O)[nH]c12 + [H], 503.5
methoxycarbonyl: COC(=O)c1cccc2cc(C=O)[nH]c12, COC(=O)c1cccc2[c]c(C=O)[nH]c12 + [H], 503.7
methylsulfonyl: CS(=O)(=O)c1cccc2cc(C=O)[nH]c12, CS(=O)(=O)c1cccc2[c]c(C=O)[nH]c12 + [H], 503.9
trifluoromethyl: O=Cc1cc2cccc(C(F)(F)F)c2[nH]1, O=Cc1[c]c2cccc(C(F)(F)F)c2[nH]1 + [H], 504.7
nitro: O=Cc1cc2cccc([N+](=O)[O-])c2[nH]1, O=Cc1[c]c2cccc([N+](=O)[O-])c2[nH]1 + [H], 505.2